# Electron affinities of radicals, calculated (isolated molecules, 298.15 K, ±2 kJ/mol)

| radical | anion | electron affinity (kJ/mol) |
| --- | --- | --- |
| COC(=O)[C]1CC1C=CCF | COC(=O)[C-]1CC1C=CCF | 181 |
| [NH]c1cccc(C(=O)OCCO)c1 | [NH-]c1cccc(C(=O)OCCO)c1 | 201 |
| O=C[CH]OC(=O)NCCc1ccccc1 | O=C[CH-]OC(=O)NCCc1ccccc1 | 210 |
| Nc1cccc(C(=O)OCC[O])c1 | Nc1cccc(C(=O)OCC[O-])c1 | 211 |
| [O]CC(O)CCCl | [O-]CC(O)CCCl | 263 |
| [O]C(CO)CCCl | [O-]C(CO)CCCl | 269 |
| O=CCOC(=O)[N]CCc1ccccc1 | O=CCOC(=O)[N-]CCc1ccccc1 | 308 |